**Computed conformers (isolated molecules, atoms numbered as in the SMILES, hydrogens last, ±0.4 kJ/mol)**

**O=C(CO)[C@@H](O)c1ccc(F)cc1**

conformer: shape | ΔE (kJ/mol)
1: O1-C2-C3-O4 8°; C2-C3-O4-H16 -8°; O1-C2-C5-O6 6°; C2-C5-O6-H18 -9°; C2-C5-C7-C8 -80°; hydrogen bond O4-H···O1 2.06 Å; hydrogen bond O6-H···O1 2.01 Å | 0.0
2: O1-C2-C3-O4 168°; C2-C3-O4-H16 75°; O1-C2-C5-O6 -5°; C2-C5-O6-H18 1°; C2-C5-C7-C8 119°; hydrogen bond O6-H···O1 1.97 Å | 7.5
3: O1-C2-C3-O4 2°; C2-C3-O4-H16 -1°; O1-C2-C5-O6 161°; C2-C5-O6-H18 176°; C2-C5-C7-C8 87°; hydrogen bond O4-H···O1 2.04 Å | 8.0
4: O1-C2-C3-O4 3°; C2-C3-O4-H16 -1°; O1-C2-C5-O6 152°; C2-C5-O6-H18 -78°; C2-C5-C7-C8 62°; hydrogen bond O4-H···O1 2.03 Å | 11.3

**COc1cccnc1CN**

1: C1-O2-C3-C4 0°; N7-C8-C9-N10 1°; C8-C9-N10-H19 57° | 0.0
2: C1-O2-C3-C4 1°; N7-C8-C9-N10 11°; C8-C9-N10-H19 66° | 0.1
3: C1-O2-C3-C4 2°; N7-C8-C9-N10 -21°; C8-C9-N10-H19 156° | 3.3
4: C1-O2-C3-C4 2°; N7-C8-C9-N10 113°; C8-C9-N10-H19 -170° | 6.7

**OB(O)[C@@H]1CN=NN1**

1: H9-O1-B2-O3 0°; O1-B2-O3-H10 -178°; O1-B2-C4-C5 -89° | 0.0
2: H9-O1-B2-O3 -3°; O1-B2-O3-H10 1°; O1-B2-C4-C5 16° | 23.1
3: H9-O1-B2-O3 1°; O1-B2-O3-H10 1°; O1-B2-C4-C5 129° | 23.2

**COC(=O)c1c[nH]cn1**

1: C1-O2-C3-O4 0°; O2-C3-C5-C6 -179° | 0.0
2: C1-O2-C3-O4 0°; O2-C3-C5-C6 1° | 3.3
3: C1-O2-C3-O4 172°; O2-C3-C5-C6 172° | 29.0

**COC(CC(C)C)(OC)B(O)O**

1: C1-O2-C3-C4 59°; O2-C3-C4-C5 49°; C3-C4-C5-C6 65°; O2-C3-O8-C9 -66°; O2-C3-B10-O11 -177°; hydrogen bond O12-H···O2 2.08 Å | 0.0
2: C1-O2-C3-C4 -180°; O2-C3-C4-C5 -173°; C3-C4-C5-C6 -75°; O2-C3-O8-C9 60°; O2-C3-B10-O11 127°; hydrogen bond O11-H···O8 2.13 Å | 3.9
3: C1-O2-C3-C4 -175°; O2-C3-C4-C5 -75°; C3-C4-C5-C6 -168°; O2-C3-O8-C9 -62°; O2-C3-B10-O11 38°; hydrogen bond O12-H···O8 2.16 Å | 9.7
4: C1-O2-C3-C4 -59°; O2-C3-C4-C5 -69°; C3-C4-C5-C6 -167°; O2-C3-O8-C9 61°; O2-C3-B10-O11 9° | 35.4
5: C1-O2-C3-C4 -172°; O2-C3-C4-C5 -74°; C3-C4-C5-C6 -172°; O2-C3-O8-C9 -160°; O2-C3-B10-O11 -169° | 54.2

**CC(=O)c1nccc(OC[C@@H]2CC[C@H]3CC[C@@H]32)n1**

1: C1-C2-C4-N5 2°; C7-C8-O9-C10 -180°; C8-O9-C10-C11 -178°; O9-C10-C11-C12 -178° | 0.0
2: C1-C2-C4-N5 -3°; C7-C8-O9-C10 -179°; C8-O9-C10-C11 81°; O9-C10-C11-C12 176° | 0.1
3: C1-C2-C4-N5 -2°; C7-C8-O9-C10 179°; C8-O9-C10-C11 177°; O9-C10-C11-C12 -63° | 2.1
4: C1-C2-C4-N5 4°; C7-C8-O9-C10 179°; C8-O9-C10-C11 -81°; O9-C10-C11-C12 -58° | 3.0